# Bonds broken and formed, computed (isolated molecules, 298.15 K, bond dissociation enthalpies in kJ/mol, ±2 kJ/mol)

CC(C)(C)c1cncs1 + ClCl -> Cl + CC(C)(C)c1cnc(Cl)s1: ΔH -114 kJ/mol
  broken: H-C in CC(C)(C)c1cncs1 464, Cl-Cl in ClCl 242
  formed: H-Cl in Cl 431, C-Cl in CC(C)(C)c1cnc(Cl)s1 389